**Heats of reaction, computed (gas phase, 298.15 K, ±3 kJ/mol)**

{"reaction": "O=C(O)CC(F)S + chlorine (ClCl) -> O=C(O)C(Cl)C(F)S + hydrogen chloride (Cl)", "type": "chlorination of a saturated carbon", "heat_of_reaction_kj_per_mol": -98.3}
{"reaction": "O=CC(F)CC(F)(F)F + methanol (CO) -> COC(O)C(F)CC(F)(F)F", "type": "addition of methanol to the carbonyl group", "heat_of_reaction_kj_per_mol": -62.9}